# Isomers, computed (gas phase, 298.15 K)

## C4H6F2S (±0.007 eV)

isomer	relative enthalpy (eV)
FC(F)/C=C\CS	0.106
FC(F)/C=C/CS	0.000

## C18H21N3O2S (±0.015 eV)

isomer	relative enthalpy (eV)
O=C(N[C@]12CSCC[C@H]1[C@@H](CO)CN2)c1ccc2ccccc2n1	0.095
O=C(N[C@]12CSCC[C@@H]1[C@H](CO)CN2)c1ccc2ccccc2n1	0.088
O=C(N[C@]12CSCC[C@H]1[C@H](CO)CN2)c1ccc2ccccc2n1	0.004
O=C(N[C@]12CSCC[C@@H]1[C@@H](CO)CN2)c1ccc2ccccc2n1	0.000

## C10H17BN6O3S2 (±0.014 eV)

isomer	relative enthalpy (eV)
C[C@H]1N[C@H](N(C)C)N(CO)[C@@]1(Sc1nncs1)B(O)OC#N	0.323
C[C@H]1N[C@H](N(C)C)N(CO)[C@]1(Sc1nncs1)B(O)OC#N	0.072
C[C@H]1N[C@@H](N(C)C)N(CO)[C@]1(Sc1nncs1)B(O)OC#N	0.055
C[C@H]1N[C@@H](N(C)C)N(CO)[C@@]1(Sc1nncs1)B(O)OC#N	0.000

## C14H18O3 (±0.03 eV)

isomer	relative enthalpy (eV)
C=CO[C@H](/C=C/c1ccc(OC)cc1)COC	2.260
C=C[C@H](O/C=C\CCO)c1ccc(OC)cc1	1.966
CC(C)(C)CC(=O)C(=O)COc1ccccc1	0.410
COc1ccc(CC(=O)C(=O)CC(C)C)cc1	0.301
COc1ccc(CC(=O)/C=C(\O)C(C)C)cc1	0.041
CC(C)(C)/C(O)=C/C(=O)COc1ccccc1	0.000

## C10H15F3S (±0.01 eV)

isomer	relative enthalpy (eV)
C=C[C@H](S/C=C\C(F)(F)F)C(C)(C)C	0.077
C=C[C@H](S/C=C/C(F)(F)F)C(C)(C)C	0.000

## C11H19N (±0.01 eV)

isomer	relative enthalpy (eV)
C=C(C)[C@H]1C=CCC[C@H]1N(C)C	0.057
C=C(C)[C@H]1C=CCC[C@@H]1N(C)C	0.000

## C10H12ClN7 (±0.012 eV)

isomer	relative enthalpy (eV)
Cc1ncnc(/C(Cl)=C\N(C)c2cnn(C)n2)n1	0.184
Cc1ncnc(/C(Cl)=C/N(C)c2cnn(C)n2)n1	0.000

## C12H13N (±0.01 eV)

isomer	relative enthalpy (eV)
CCC/C=C\c1cccc(C#N)c1	0.074
CCC/C=C/c1cccc(C#N)c1	0.000